Distorted molecules: calculated positions (Å) and forces (eV/Å, ±0.009); atoms in the order of the SMILES, hydrogens last

C=CCC(=O)OC=C:

Energy above the relaxed shape: 0.36 eV

atom x y z Fx Fy Fz
C1 -2.28 -2.27 -0.94 -0.02 0.01 -0.01
C2 -1.20 -2.00 -0.22 -0.01 0.02 0.01
C3 -0.92 -0.65 0.36 0.01 -0.03 0.00
C4 0.47 -0.17 0.05 -0.09 0.13 0.06
O5 1.36 -0.82 -0.41 0.06 -0.03 -0.02
O6 0.59 1.14 0.39 -0.32 -0.78 -0.13
C7 1.82 1.74 0.20 -1.01 -2.62 -0.46
C8 1.90 2.97 0.54 5.30 3.52 -0.55
H9 -3.01 -1.51 -1.17 0.01 -0.02 0.00
H10 -2.46 -3.26 -1.33 0.00 0.00 0.00
H11 -0.47 -2.78 -0.01 0.01 0.00 0.00
H12 -1.63 0.09 0.02 0.00 0.00 0.00
H13 -0.99 -0.68 1.45 0.00 0.00 -0.01
H14 2.58 1.09 -0.21 0.06 0.15 0.03
H15 1.19 3.60 0.93 -1.63 0.72 0.69
H16 2.96 3.47 0.37 -2.36 -1.06 0.39

CS/C=C/C=C/c1cccs1:

Energy above the relaxed shape: 3.47 eV

atom x y z Fx Fy Fz
C1 2.52 -2.64 3.62 4.92 2.18 0.90
S2 1.43 -1.31 3.89 -1.93 0.73 -2.06
C3 0.86 -1.19 2.10 1.60 -1.14 3.91
C4 0.43 -0.07 1.62 -2.19 -3.27 -6.90
C5 -0.19 -0.03 0.19 2.36 -1.33 3.09
C6 -0.51 1.10 -0.36 -1.07 3.64 -0.51
C7 -0.99 1.33 -1.67 1.03 -7.27 -0.32
C8 -1.53 2.32 -2.23 -2.61 2.35 -5.99
C9 -2.03 2.29 -3.63 2.63 -7.14 4.00
C10 -1.90 0.97 -4.02 1.26 2.06 5.64
S11 -1.18 -0.11 -2.81 -0.24 2.01 -0.18
H12 2.15 -3.44 3.07 -0.80 -1.42 -0.81
H13 2.89 -2.93 4.65 -0.35 -0.01 -1.35
H14 3.49 -2.14 3.03 -2.25 -1.74 1.37
H15 0.91 -2.08 1.58 0.08 -1.56 -0.82
H16 0.40 0.66 2.24 -0.38 5.56 3.45
H17 -0.17 -0.93 -0.42 -0.05 0.05 0.46
H18 -0.58 2.10 0.09 0.59 -0.70 0.99
H19 -1.60 3.23 -1.90 -0.09 5.27 3.07
H20 -2.36 2.94 -4.27 -1.63 3.95 -2.60
H21 -1.97 0.56 -4.89 -0.90 -2.20 -5.36

CC(=O)O[C@H](N)CC(C)C:

Energy above the relaxed shape: 5.95 eV

atom x y z Fx Fy Fz
C1 -2.18 -2.20 2.35 -2.60 -3.90 -2.63
C2 -0.94 -1.71 1.65 -4.72 4.21 2.77
O3 -0.17 -2.41 1.19 4.12 -2.38 -2.53
O4 -0.91 -0.25 1.70 -6.39 -6.44 2.25
C5 -0.04 0.33 0.97 8.26 -0.24 -1.89
N6 0.12 1.58 1.54 6.39 -2.06 3.90
C7 -0.18 0.30 -0.58 -6.20 0.86 4.55
C8 0.68 0.94 -1.41 10.38 6.93 -0.07
C9 0.43 1.02 -2.83 -2.62 3.15 -4.04
C10 2.27 0.41 -1.21 -6.83 -4.46 -8.96
H11 -3.21 -1.98 1.81 2.41 0.19 1.00
H12 -2.18 -3.42 2.30 0.37 3.01 0.12
H13 -2.29 -1.98 3.36 0.03 0.88 1.58
H14 0.95 -0.29 1.26 -1.05 1.40 -1.23
H15 -0.46 2.24 1.35 -4.40 4.60 -1.36
H16 0.40 1.54 2.60 -1.02 0.11 -3.15
H17 -1.14 0.91 -0.64 0.22 -0.76 -0.31
H18 -0.43 -0.61 -0.97 -0.60 -2.74 -0.33
H19 0.91 2.08 -0.97 -1.16 -2.40 -1.16
H20 1.13 1.63 -3.64 -0.90 -1.80 2.62
H21 0.13 0.08 -3.26 0.24 -0.33 -0.24
H22 -0.52 1.70 -2.96 1.24 -1.33 0.14
H23 2.90 0.72 -2.00 0.88 0.90 -0.09
H24 1.96 -0.75 -1.54 1.49 2.30 1.01
H25 2.42 0.41 -0.29 2.44 0.32 8.03

NC(=O)/C=C/C=C/C=C\c1ccccc1:

Energy above the relaxed shape: 7.41 eV

atom x y z Fx Fy Fz
N1 -5.43 -3.07 0.84 1.85 3.47 6.54
C2 -4.30 -2.67 0.27 5.17 2.35 -3.21
O3 -3.94 -2.81 -0.95 -2.13 -0.68 2.55
C4 -3.23 -1.81 1.06 -2.21 -0.80 0.09
C5 -2.17 -1.14 0.48 -3.63 0.17 12.38
C6 -1.40 -0.33 1.43 -0.20 -0.11 -0.27
C7 -0.35 0.34 0.98 1.28 -1.14 -6.23
C8 0.53 1.15 1.67 10.30 -2.20 -21.05
C9 1.77 1.70 1.07 -2.63 0.22 4.41
C10 2.42 1.57 -0.20 -2.79 -4.43 1.76
C11 3.09 2.55 -0.74 0.73 6.08 -0.13
C12 3.56 2.49 -2.01 2.19 -2.60 -2.60
C13 3.73 1.26 -2.76 -7.08 0.51 13.22
C14 3.08 0.15 -2.09 -0.19 4.31 1.64
C15 2.38 0.33 -0.84 1.61 -2.35 -1.19
H16 -5.96 -3.70 0.39 -2.60 -2.81 -1.82
H17 -5.56 -2.87 1.98 0.39 -0.99 -4.60
H18 -3.51 -1.74 2.11 0.62 0.33 -0.05
H19 -2.13 -1.33 -0.41 1.70 -1.08 -9.73
H20 -1.57 -0.17 2.51 -0.79 -0.78 -0.69
H21 -0.13 0.14 -0.25 -0.47 0.80 3.48
H22 0.28 1.31 2.43 -5.42 4.79 19.93
H23 2.35 2.38 1.78 -0.92 -0.74 -0.78
H24 3.05 3.57 -0.20 0.34 -1.78 -0.99
H25 4.09 3.27 -2.47 0.36 1.72 -0.27
H26 4.06 1.17 -3.59 4.42 -0.80 -10.00
H27 3.11 -0.78 -2.46 0.17 -3.07 -1.40
H28 2.09 -0.62 -0.28 -0.05 1.63 -0.97

C[Si](C)(C)/C=C/[N+](=O)[O-]:

Energy above the relaxed shape: 1.23 eV

atom x y z Fx Fy Fz
C1 -1.46 0.59 1.31 -4.80 2.85 1.98
Si2 -0.57 -0.47 0.27 0.76 -2.96 -1.99
C3 -1.42 -0.72 -1.38 1.67 1.12 -1.30
C4 -0.34 -2.14 1.08 3.53 0.71 -1.28
C5 1.12 0.22 0.00 2.51 3.25 -2.03
C6 1.31 1.47 -0.68 2.59 -5.46 3.60
N7 2.67 2.05 -0.81 1.00 -1.45 0.16
O8 2.71 3.13 -1.40 0.42 -0.86 0.69
O9 3.65 1.37 -0.38 -1.85 1.90 -1.01
H10 -2.57 0.24 1.52 2.04 0.07 -0.39
H11 -1.07 0.77 2.31 0.32 -0.04 0.08
H12 -1.72 1.59 0.88 0.70 -0.71 0.21
H13 -1.52 0.25 -1.93 -0.11 -0.49 0.53
H14 -0.79 -1.32 -2.10 -0.58 0.20 0.86
H15 -2.39 -1.15 -1.30 -0.82 -0.49 0.11
H16 0.29 -2.80 0.39 -0.53 0.99 0.91
H17 -1.17 -2.71 1.24 -2.46 -1.17 0.69
H18 0.22 -1.97 2.01 -0.23 -0.36 -0.23
H19 2.10 -0.27 0.29 -1.49 0.69 -0.35
H20 0.63 2.13 -0.97 -2.66 2.23 -1.23

C#CCC[C@H](F)[C@@H]1CO1:

Energy above the relaxed shape: 0.52 eV

atom x y z Fx Fy Fz
C1 3.20 -1.01 -0.99 0.04 -0.01 0.00
C2 2.18 -0.52 -1.41 -0.01 0.01 -0.01
C3 0.94 0.09 -1.86 0.01 0.01 -0.02
C4 0.16 0.74 -0.71 0.18 -0.19 0.07
C5 -0.31 -0.27 0.31 2.39 -1.88 1.04
F6 -1.17 -1.16 -0.32 0.23 0.12 0.15
C7 -1.01 0.39 1.46 0.13 -0.14 0.11
C8 -2.30 -0.07 1.96 0.01 -0.02 0.04
O9 -2.20 1.11 1.15 0.00 0.00 -0.05
H10 4.11 -1.45 -0.65 -0.01 0.00 0.00
H11 0.32 -0.67 -2.34 0.00 0.01 0.00
H12 1.16 0.85 -2.62 0.00 -0.01 0.00
H13 -0.72 1.25 -1.10 -0.03 -0.03 0.02
H14 0.78 1.48 -0.21 0.00 0.00 0.01
H15 0.70 -0.98 0.76 -2.94 2.11 -1.31
H16 -0.34 0.90 2.15 0.00 0.00 -0.02
H17 -2.56 0.11 3.00 0.01 0.00 -0.03
H18 -2.77 -0.91 1.48 0.00 0.01 0.00